## Computed geometry of C=C[C@@H](O/C=C\CC#N)c1cccs1, C11H11NOS (gas phase, Å, at the energy minimum)

25
C=C[C@@H](O/C=C\CC#N)c1cccs1 C11H11NOS
S -1.230 -0.588 -1.041
C -1.717 2.871 -0.425
C -0.272 -3.273 2.021
H 1.241 1.941 0.019
H -2.416 3.653 -0.167
H 1.549 1.235 -2.416
H -0.777 -1.268 2.310
H 0.123 -2.013 3.625
H -1.379 -1.899 -3.087
O 0.339 0.650 1.350
C -0.828 -1.098 -2.625
C -0.771 2.496 0.432
N -0.508 -4.328 1.611
C 0.269 1.450 0.158
H -0.685 2.966 1.403
C 1.397 -0.209 1.369
C 0.222 -0.390 -3.137
H 2.208 -2.019 1.979
C 1.319 -1.407 1.942
H 2.312 0.156 0.915
C 0.714 0.578 -2.219
H -1.815 2.408 -1.397
H 0.633 -0.562 -4.119
C 0.048 -1.940 2.539
C 0.021 0.591 -1.040

Rotational constants (GHz): 0.816, 0.470, 0.367